## Bonds broken and formed, computed (gas phase, 298.15 K, bond dissociation enthalpies in kcal/mol, ±0.5 kcal/mol)

C=Cc1cccc(CCF)c1 + ammonia (N) → Nc1cccc(CCF)c1 + ethylene (C=C); broken C-C in C=Cc1cccc(CCF)c1 115.9, N-H in ammonia (N) 107.2; formed C-N in Nc1cccc(CCF)c1 104.3, C-H in ethylene (C=C) 110.5; ΔH 223.1 - 214.8 = 8.3 kcal/mol